# Enthalpies of isomers of C9H17OP (computed, isolated molecules, 298.15 K, from a machine-learned potential, ±0.5 kcal/mol)

isomer	enthalpy above the lowest of these (kcal/mol)
CP(C)CC(=O)C1CCCC1	0.0
CP(C)C(=C=O)CC(C)(C)C	11.8
CC(=O)C[C@@H]1CC[C@H]1P(C)C	17.4
CC(C)/C=C/[C@@H](C=O)P(C)C	17.5
CO[C@@H]1CCC=C[C@H]1P(C)C	21.4
CP(C)[C@@]12CCOC[C@@H]1CC2	26.4
CP(C)[C@@H]1C[C@@H]1/C=C/CCO	34.6
C=CO[C@@H](/C=C/CC)P(C)C	37.1